Conformers (computed, gas phase, atoms numbered as in the SMILES, hydrogens last, from a machine-learned potential, ±0.1 kcal/mol)

O=C(O)C[C@@H]1C=C(Br)C1:

| conformer | shape | ΔE (kcal/mol) |
| --- | --- | --- |
| 1 | O1-C2-O3-H10 0°; O1-C2-C4-C5 -3°; C2-C4-C5-C6 171° | 0.00 |
| 2 | O1-C2-O3-H10 -1°; O1-C2-C4-C5 83°; C2-C4-C5-C6 47° | 0.97 |
| 3 | O1-C2-O3-H10 -1°; O1-C2-C4-C5 90°; C2-C4-C5-C6 -69° | 1.01 |
| 4 | O1-C2-O3-H10 1°; O1-C2-C4-C5 -96°; C2-C4-C5-C6 38° | 1.46 |
| 5 | O1-C2-O3-H10 -180°; O1-C2-C4-C5 0°; C2-C4-C5-C6 170° | 4.86 |

OB(O)/C=C(/O)Cc1ccc(Cl)cc1:

| conformer | shape | ΔE (kcal/mol) |
| --- | --- | --- |
| 1 | H15-O1-B2-O3 179°; O1-B2-O3-H16 -2°; O1-B2-C4-C5 173°; C4-C5-O6-H18 -4°; C4-C5-C7-C8 105° | 0.00 |
| 2 | H15-O1-B2-O3 -179°; O1-B2-O3-H16 1°; O1-B2-C4-C5 -176°; C4-C5-O6-H18 3°; C4-C5-C7-C8 -104° | 0.01 |
| 3 | H15-O1-B2-O3 -1°; O1-B2-O3-H16 -2°; O1-B2-C4-C5 176°; C4-C5-O6-H18 -3°; C4-C5-C7-C8 105° | 2.69 |
| 4 | H15-O1-B2-O3 175°; O1-B2-O3-H16 170°; O1-B2-C4-C5 149°; C4-C5-O6-H18 -2°; C4-C5-C7-C8 89° | 3.53 |

OB(O)/C=C(\O)Cc1ccc(Cl)cc1:

| conformer | shape | ΔE (kcal/mol) |
| --- | --- | --- |
| 1 | H15-O1-B2-O3 180°; O1-B2-O3-H16 0°; O1-B2-C4-C5 180°; C4-C5-O6-H18 1°; C4-C5-C7-C8 -110°; hydrogen bond O6-H···O3 1.84 Å | 0.00 |
| 2 | H15-O1-B2-O3 -1°; O1-B2-O3-H16 180°; O1-B2-C4-C5 0°; C4-C5-O6-H18 -1°; C4-C5-C7-C8 113°; hydrogen bond O6-H···O1 1.84 Å | 0.02 |
| 3 | H15-O1-B2-O3 0°; O1-B2-O3-H16 -179°; O1-B2-C4-C5 1°; C4-C5-O6-H18 -1°; C4-C5-C7-C8 114°; hydrogen bond O6-H···O1 1.84 Å | 0.05 |
| 4 | H15-O1-B2-O3 180°; O1-B2-O3-H16 0°; O1-B2-C4-C5 180°; C4-C5-O6-H18 1°; C4-C5-C7-C8 -113°; hydrogen bond O6-H···O3 1.85 Å | 0.16 |
| 5 | H15-O1-B2-O3 0°; O1-B2-O3-H16 0°; O1-B2-C4-C5 -1°; C4-C5-O6-H18 -1°; C4-C5-C7-C8 111°; hydrogen bond O6-H···O1 1.86 Å | 3.34 |

COC(=O)/C(=C/C(F)(F)F)C1CC1:

| conformer | shape | ΔE (kcal/mol) |
| --- | --- | --- |
| 1 | C1-O2-C3-O4 0°; O2-C3-C5-C6 -165°; C5-C6-C7-F8 -153°; C3-C5-C11-C12 65° | 0.00 |
| 2 | C1-O2-C3-O4 -1°; O2-C3-C5-C6 -14°; C5-C6-C7-F8 33°; C3-C5-C11-C12 -136° | 0.17 |